**Conformers, computed (gas phase, atoms numbered as in the SMILES, hydrogens last, machine-learned potential, ±0.4 kJ/mol)**

Nc1c(F)cnc(C(F)(F)F)c1[C@@H](Nc1nnsn1)S(N)(=O)=O:

conformer,shape,ΔE (kJ/mol)
1,H24-N1-C2-C3 140°; N6-C7-C8-F9 114°; C7-C12-C13-N14 125°; C12-C13-N14-C15 -138°; C13-N14-C15-N16 5°; hydrogen bond N1-H···O23 1.89 Å,0.0
2,H24-N1-C2-C3 138°; N6-C7-C8-F9 -7°; C7-C12-C13-N14 124°; C12-C13-N14-C15 -148°; C13-N14-C15-N16 17°; hydrogen bond N1-H···O23 1.88 Å,4.0

Nc1c(F)nc(Cl)nc1O[C@@H](CC(=O)O)S(=O)(=O)c1cnnnc1:

conformer,shape,ΔE (kJ/mol)
1,H25-N1-C2-C3 -24°; N8-C9-O10-C11 9°; C9-O10-C11-C12 139°; O10-C11-C12-C13 -69°; C11-C12-C13-O14 -8°,0.0
2,H25-N1-C2-C3 155°; N8-C9-O10-C11 -3°; C9-O10-C11-C12 164°; O10-C11-C12-C13 -168°; C11-C12-C13-O14 18°,0.1
3,H25-N1-C2-C3 -150°; N8-C9-O10-C11 -16°; C9-O10-C11-C12 147°; O10-C11-C12-C13 -71°; C11-C12-C13-O14 -12°,8.5
4,H25-N1-C2-C3 157°; N8-C9-O10-C11 -2°; C9-O10-C11-C12 145°; O10-C11-C12-C13 -156°; C11-C12-C13-O14 27°,8.6
5,H25-N1-C2-C3 -152°; N8-C9-O10-C11 -24°; C9-O10-C11-C12 149°; O10-C11-C12-C13 178°; C11-C12-C13-O14 -123°,10.8

Nc1c(F)ncc(OCOC(F)(F)F)c1CCO:

conformer,shape,ΔE (kJ/mol)
1,H19-N1-C2-C3 -141°; C6-C7-O8-C9 -11°; C7-O8-C9-O10 79°; O8-C9-O10-C11 -174°; C9-O10-C11-F12 -177°; hydrogen bond N1-H···O18 2.11 Å,0.0
2,H19-N1-C2-C3 -26°; C6-C7-O8-C9 -13°; C7-O8-C9-O10 74°; O8-C9-O10-C11 87°; C9-O10-C11-F12 -57°,3.1
3,H19-N1-C2-C3 -152°; C6-C7-O8-C9 -6°; C7-O8-C9-O10 72°; O8-C9-O10-C11 65°; C9-O10-C11-F12 45°,6.0
4,H19-N1-C2-C3 -156°; C6-C7-O8-C9 6°; C7-O8-C9-O10 -72°; O8-C9-O10-C11 -77°; C9-O10-C11-F12 -57°,6.6
5,H19-N1-C2-C3 155°; C6-C7-O8-C9 69°; C7-O8-C9-O10 78°; O8-C9-O10-C11 91°; C9-O10-C11-F12 66°,8.3

Nc1c(F)ncnc1Nc1cccc2ccccc12:

conformer,shape,ΔE (kJ/mol)
1,H20-N1-C2-C3 -149°; N7-C8-N9-C10 136°; C8-N9-C10-C11 -20°,0.0
2,H20-N1-C2-C3 7°; N7-C8-N9-C10 -3°; C8-N9-C10-C11 36°,0.6
3,H20-N1-C2-C3 126°; N7-C8-N9-C10 9°; C8-N9-C10-C11 110°,2.1
4,H20-N1-C2-C3 -20°; N7-C8-N9-C10 142°; C8-N9-C10-C11 122°,5.3